# Computed enthalpies of homolysis (gas phase, 298.15 K, some bonds left out, from a machine-learned potential, ±0.019 eV)

## CSC(=O)C(N)=O

{"bond": "N-H", "radicals_formed": "CSC(=O)C([NH])=O + [H]", "enthalpy_of_homolysis_ev": 5.077}
{"bond": "C-N", "radicals_formed": "CSC(=O)[C]=O + [NH2]", "enthalpy_of_homolysis_ev": 4.477}
{"bond": "C-H", "radicals_formed": "[CH2]SC(=O)C(N)=O + [H]", "enthalpy_of_homolysis_ev": 4.137}
{"bond": "C-S", "radicals_formed": "C[S] + NC(=O)[C]=O", "enthalpy_of_homolysis_ev": 3.440}
{"bond": "C-C", "radicals_formed": "CS[C]=O + N[C]=O", "enthalpy_of_homolysis_ev": 3.376}
{"bond": "C-S", "radicals_formed": "[CH3] + NC(=O)C(=O)[S]", "enthalpy_of_homolysis_ev": 3.361}

## CC(C)C=O

{"bond": "C-H", "radicals_formed": "[CH2]C(C)C=O + [H]", "enthalpy_of_homolysis_ev": 4.419}
{"bond": "C-H", "radicals_formed": "CC(C)[C]=O + [H]", "enthalpy_of_homolysis_ev": 3.869}
{"bond": "C-H", "radicals_formed": "C[C](C)C=O + [H]", "enthalpy_of_homolysis_ev": 3.718}
{"bond": "C-C", "radicals_formed": "C[CH]C + [CH]=O", "enthalpy_of_homolysis_ev": 3.556}
{"bond": "C-C", "radicals_formed": "[CH3] + C[CH]C=O", "enthalpy_of_homolysis_ev": 3.431}

## O=NOC=CCS

{"bond": "C-H", "radicals_formed": "O=NOC=[C]CS + [H]", "enthalpy_of_homolysis_ev": 4.820}
{"bond": "C-C", "radicals_formed": "[CH]=CON=O + [CH2]S", "enthalpy_of_homolysis_ev": 4.232}
{"bond": "S-H", "radicals_formed": "O=NOC=CC[S] + [H]", "enthalpy_of_homolysis_ev": 3.802}
{"bond": "C-H", "radicals_formed": "O=NOC=C[CH]S + [H]", "enthalpy_of_homolysis_ev": 3.577}
{"bond": "C-O", "radicals_formed": "[O]N=O + [CH]=CCS", "enthalpy_of_homolysis_ev": 3.133}
{"bond": "C-S", "radicals_formed": "[CH2]C=CON=O + [SH]", "enthalpy_of_homolysis_ev": 2.558}
{"bond": "N-O", "radicals_formed": "[N]=O + [O]C=CCS", "enthalpy_of_homolysis_ev": 0.657}